Electron affinities of radicals, computed (isolated molecules, 298.15 K, machine-learned potential, ±0.02 eV)

| radical | anion | electron affinity (eV) |
| --- | --- | --- |
| C[Si](C)(C)C1CCC[N]1 | C[Si](C)(C)C1CCC[N-]1 | 0.768 |